Bond strengths (computed, isolated molecules, 298.15 K, machine-learned potential, ±2 kJ/mol):

COCC(C)OC(C)=O:

| bond | radicals formed | bond dissociation enthalpy (kJ/mol) |
| --- | --- | --- |
| C-O | [CH3] + CC(=O)OC(C)C[O] | 350 |
| C-C | [CH2]OC + C[CH]OC(C)=O | 356 |
| C-O | C[O] + [CH2]C(C)OC(C)=O | 359 |
| C-O | C[CH]COC + CC([O])=O | 377 |
| C-C | COC[CH]OC(C)=O + [CH3] | 378 |
| C-C | COCC(C)O[C]=O + [CH3] | 392 |
| C-H | CO[CH]C(C)OC(C)=O + [H] | 395 |
| C-H | [CH2]OCC(C)OC(C)=O + [H] | 403 |
| C-H | [CH2]C(=O)OC(C)COC + [H] | 413 |
| C-O | COCC(C)[O] + C[C]=O | 416 |
| C-H | COC[C](C)OC(C)=O + [H] | 417 |
| C-H | [CH2]C(COC)OC(C)=O + [H] | 431 |

CC(C)(C)c1ccccc1C(=O)O:

| bond | radicals formed | bond dissociation enthalpy (kJ/mol) |
| --- | --- | --- |
| C-C | [CH3] + C[C](C)c1ccccc1C(=O)O | 308 |
| C-C | C[C](C)C + O=C(O)c1[c]cccc1 | 384 |
| C-C | CC(C)(C)c1[c]cccc1 + O=[C]O | 410 |
| C-H | [CH2]C(C)(C)c1ccccc1C(=O)O + [H] | 419 |
| C-O | CC(C)(C)c1ccccc1[C]=O + [OH] | 435 |
| O-H | CC(C)(C)c1ccccc1C([O])=O + [H] | 448 |
| C-H | CC(C)(C)c1[c]cccc1C(=O)O + [H] | 461 |
| C-H | CC(C)(C)c1c[c]ccc1C(=O)O + [H] | 471 |
| C-H | CC(C)(C)c1ccc[c]c1C(=O)O + [H] | 472 |
| C-H | CC(C)(C)c1cc[c]cc1C(=O)O + [H] | 474 |

CS(=O)(=O)c1cncc(C2CC2)c1:

| bond | radicals formed | bond dissociation enthalpy (kJ/mol) |
| --- | --- | --- |
| C-S | [CH3] + O=[S](=O)c1cncc(C2CC2)c1 | 301 |
| C-S | C[S](=O)=O + [c]1cncc(C2CC2)c1 | 344 |
| C-H | CS(=O)(=O)c1cncc([C]2CC2)c1 + [H] | 411 |
| C-H | [CH2]S(=O)(=O)c1cncc(C2CC2)c1 + [H] | 437 |
| C-H | CS(=O)(=O)c1cn[c]c(C2CC2)c1 + [H] | 447 |
| C-H | CS(=O)(=O)c1[c]ncc(C2CC2)c1 + [H] | 454 |
| C-H | CS(=O)(=O)c1cncc(C2[CH]C2)c1 + [H] | 454 |
| C-H | CS(=O)(=O)c1[c]c(C2CC2)cnc1 + [H] | 474 |
| C-C | CS(=O)(=O)c1c[c]cnc1 + [CH]1CC1 | 480 |

O=CC1CCC(=O)C(S)C1:

| bond | radicals formed | bond dissociation enthalpy (kJ/mol) |
| --- | --- | --- |
| C-S | O=CC1C[CH]C(=O)CC1 + [SH] | 277 |
| C-H | O=CC1CCC(=O)[C](S)C1 + [H] | 333 |
| C-C | [CH]=O + O=C1CC[CH]CC1S | 344 |
| S-H | O=CC1CCC(=O)C([S])C1 + [H] | 368 |
| C-H | O=C[C]1CCC(=O)C(S)C1 + [H] | 368 |
| C-H | O=[C]C1CCC(=O)C(S)C1 + [H] | 375 |
| C-H | O=CC1C[CH]C(=O)C(S)C1 + [H] | 384 |
| C-H | O=CC1[CH]C(S)C(=O)CC1 + [H] | 412 |
| C-H | O=CC1[CH]CC(=O)C(S)C1 + [H] | 415 |

C(=Cc1ccco1)=Cc1cccs1:

| bond | radicals formed | bond dissociation enthalpy (kJ/mol) |
| --- | --- | --- |
| C-H | [C](=C=Cc1ccco1)c1cccs1 + [H] | 328 |
| C-H | [C](=C=Cc1cccs1)c1ccco1 + [H] | 334 |
| C-C | [CH]=C=Cc1ccco1 + [c]1cccs1 | 386 |
| C-C | [CH]=C=Cc1cccs1 + [c]1ccco1 | 402 |
| C-H | C(=Cc1ccco1)=Cc1c[c]cs1 + [H] | 483 |
| C-H | C(=Cc1ccco1)=Cc1[c]ccs1 + [H] | 484 |
| C-H | C(=Cc1ccco1)=Cc1cc[c]s1 + [H] | 492 |
| C-H | C(=Cc1c[c]co1)=Cc1cccs1 + [H] | 501 |
| C-H | C(=Cc1cc[c]o1)=Cc1cccs1 + [H] | 502 |
| C-H | C(=Cc1[c]cco1)=Cc1cccs1 + [H] | 502 |

C#CC1CC(=O)N(Cc2ccccc2)C1:

| bond | radicals formed | bond dissociation enthalpy (kJ/mol) |
| --- | --- | --- |
| C-N | C#CC1C[N]C(=O)C1 + [CH2]c1ccccc1 | 350 |
| C-H | C#CC1CC(=O)N([CH]c2ccccc2)C1 + [H] | 360 |
| C-H | C#C[C]1CC(=O)N(Cc2ccccc2)C1 + [H] | 361 |
| C-H | C#CC1[CH]N(Cc2ccccc2)C(=O)C1 + [H] | 395 |
| C-C | C#CC1CC(=O)N([CH2])C1 + [c]1ccccc1 | 403 |
| C-H | C#CC1[CH]C(=O)N(Cc2ccccc2)C1 + [H] | 405 |
| C-H | C#CC1CC(=O)N(Cc2[c]cccc2)C1 + [H] | 471 |
| C-H | C#CC1CC(=O)N(Cc2c[c]ccc2)C1 + [H] | 471 |
| C-H | C#CC1CC(=O)N(Cc2cc[c]cc2)C1 + [H] | 472 |
| C-C | [C]#C + O=C1C[CH]CN1Cc1ccccc1 | 512 |
| C-H | [C]#CC1CC(=O)N(Cc2ccccc2)C1 + [H] | 559 |